## Bond lengths and angles (calculated, isolated molecules, atoms numbered as in the SMILES, hydrogens last)

### O=C(CCO)OCF

| bond | length (Å) |
| --- | --- |
| O1=C2 | 1.203 |
| C2-C3 | 1.500 |
| C3-C4 | 1.519 |
| C4-O5 | 1.411 |
| C2-O6 | 1.359 |
| O6-C7 | 1.401 |
| C7-F8 | 1.364 |
| C3-H9 | 1.091 |
| C3-H10 | 1.091 |
| C4-H11 | 1.088 |
| C4-H12 | 1.093 |
| O5-H13 | 0.962 |
| C7-H14 | 1.084 |
| C7-H15 | 1.085 |

| angle | value (degrees) |
| --- | --- |
| O1-C2-C3 | 125.6 |
| O1-C2-O6 | 123.2 |
| C3-C2-O6 | 111.2 |
| C2-C3-C4 | 111.7 |
| C3-C4-O5 | 112.2 |
| C2-O6-C7 | 115.7 |
| O6-C7-F8 | 109.1 |

### NC[C@@H]1CCC(=O)[C@@H](O)C1

| bond | length (Å) |
| --- | --- |
| N1-C2 | 1.461 |
| C2-C3 | 1.528 |
| C3-C4 | 1.530 |
| C4-C5 | 1.535 |
| C5-C6 | 1.502 |
| C6=O7 | 1.214 |
| C6-C8 | 1.516 |
| C8-O9 | 1.401 |
| C8-C10 | 1.531 |
| C10-C3 | 1.530 |
| N1-H11 | 1.010 |
| N1-H12 | 1.012 |
| C2-H13 | 1.097 |
| C2-H14 | 1.091 |
| C3-H15 | 1.095 |
| C4-H16 | 1.088 |
| C4-H17 | 1.092 |
| C5-H18 | 1.093 |
| C5-H19 | 1.088 |
| C8-H20 | 1.097 |
| O9-H21 | 0.967 |
| C10-H22 | 1.092 |
| C10-H23 | 1.091 |

| angle | value (degrees) |
| --- | --- |
| N1-C2-C3 | 110.6 |
| C2-C3-C4 | 112.8 |
| C2-C3-C10 | 111.7 |
| C4-C3-C10 | 110.3 |
| C3-C4-C5 | 112.2 |
| C4-C5-C6 | 109.9 |
| C5-C6-O7 | 124.2 |
| C5-C6-C8 | 115.8 |
| O7-C6-C8 | 119.9 |
| C6-C8-O9 | 110.7 |
| C6-C8-C10 | 109.2 |
| O9-C8-C10 | 111.0 |
| C8-C10-C3 | 112.7 |